# Calculated bonds broken and formed (isolated molecules, 298.15 K, bond dissociation enthalpies in kcal/mol, ±0.6 kcal/mol)

COCC=Cc1cccc(OC(C)=O)c1 + [H][H] → CC(=O)O + COCC=Cc1ccccc1; broken O-C in COCC=Cc1cccc(OC(C)=O)c1 99.9, H-H in [H][H] 104.1; formed O-H in CC(=O)O 109.3, C-H in COCC=Cc1ccccc1 112.6; ΔH 204.0 - 221.9 = -17.9 kcal/mol

COc1cccc(C=CCCO)c1 + Cl → COc1ccc(Cl)c(C=CCCO)c1 + [H][H]; broken C-H in COc1cccc(C=CCCO)c1 113.1, Cl-H in Cl 103.0; formed C-Cl in COc1ccc(Cl)c(C=CCCO)c1 96.4, H-H in [H][H] 104.1; ΔH 216.1 - 200.5 = 15.6 kcal/mol